Proton affinities (calculated, isolated molecules, 298.15 K, from a machine-learned potential, ±0.5 kcal/mol)

C=CC(O)CC(=O)CF:

| ion formed | atom | proton affinity (kcal/mol) |
| --- | --- | --- |
| C=CC(O)CC(=[OH+])CF | O | 203.0 |

CSCC(=O)c1cccc(CO)c1:

| ion formed | atom | proton affinity (kcal/mol) |
| --- | --- | --- |
| CSCC(=[OH+])c1cccc(CO)c1 | O | 214.5 |
| C[SH+]CC(=O)c1cccc(CO)c1 | S | 208.8 |
| CSCC(=O)c1cccc(C[OH2+])c1 | O | 190.3 |